Electron affinities of radicals (calculated, gas phase, 298.15 K, ±0.6 kcal/mol)

radical: anion; electron affinity (kcal/mol)
- CC(=O)N[CH]C(=O)N(C)CC1CC1: CC(=O)N[CH-]C(=O)N(C)CC1CC1; 36.5
- [CH2]C(=O)NCC(=O)N(C)CC1CC1: [CH2-]C(=O)NCC(=O)N(C)CC1CC1; 40.9
- CC(=O)[N]CC(=O)N(C)CC1CC1: CC(=O)[N-]CC(=O)N(C)CC1CC1; 71.1